Bonds broken and formed, computed (isolated molecules, 298.15 K, bond dissociation enthalpies in kJ/mol, ±2 kJ/mol):

CC(C)CS(C)(=O)=O + chlorine (ClCl) → CC(CCl)CS(C)(=O)=O + hydrogen chloride (Cl)
Broken: C-H in CC(C)CS(C)(=O)=O 427.1, Cl-Cl in chlorine (ClCl) 242.0
Formed: C-Cl in CC(CCl)CS(C)(=O)=O 360.0, H-Cl in hydrogen chloride (Cl) 431.1
ΔH = 669.1 - 791.1 = -122.0 kJ/mol